Calculated heats of reaction (isolated molecules, 298.15 K, from a machine-learned potential, ±0.04 eV)

reaction: ΔH (eV); Gibbs energy of reaction (eV)
- O=C(Oc1nnc[nH]1)N1CCCSC1 + ClCl ⇌ O=C(Oc1nnc(Cl)[nH]1)N1CCCSC1 + Cl: -1.125; -1.098
- O=C(Oc1nnc[nH]1)N1CCCSC1 + O[N+](=O)[O-] ⇌ O=C(Oc1nnc([N+](=O)[O-])[nH]1)N1CCCSC1 + O: -0.981; -0.913
- O=C(Oc1nnc[nH]1)N1CCCSC1 + OO ⇌ O=C(Oc1nnc[nH]1)N1CCCS(=O)C1 + O: -2.305; -2.213
- O=C(Oc1nnc[nH]1)N1CCCSC1 + ClCl ⇌ O=C(Oc1nnc[nH]1)N1CCC(Cl)SC1 + Cl: -1.267; -1.234
- COc1nccn1C=CC1(C(C)(C)C)CCSCS1 + [H][H] ⇌ COc1nccn1CCC1(C(C)(C)C)CCSCS1: -0.988; -0.583
- COc1nccn1C=CC1(C(C)(C)C)CCSCS1 + OO ⇌ COc1nccn1C=CC1(C(C)(C)C)CCS(=O)CS1 + O: -2.284; -2.223